**Deprotonation enthalpies (calculated, gas phase, 298.15 K, ±0.4 kcal/mol)**

**N#CC(S)CC=O**

ion formed	atom	deprotonation enthalpy (kcal/mol)
N#CC([S-])CC=O	S	330.3
N#CC(S)[CH-]C=O	C	340.8
N#C[C-](S)CC=O	C	348.8

**O=C1CNC(=O)N1**

ion formed	atom	deprotonation enthalpy (kcal/mol)
O=C1CNC(=O)[N-]1	N	341.7
O=C1C[N-]C(=O)N1	N	346.8
O=c1[cH-][nH]c(=O)[nH]1	C	359.1

**N#CCOC=CCCl**

ion formed	atom	deprotonation enthalpy (kcal/mol)
N#C[CH-]OC=CCCl	C	360.6